Bond dissociation enthalpies of CN(C)CP (calculated, gas phase, 298.15 K, ±1.7 kJ/mol):

bond	radicals formed	bond dissociation enthalpy (kJ/mol)
C-P	[CH2]N(C)C + [PH2]	254
C-N	C[N]C + [CH2]P	307
C-N	methyl radical, [CH3] + C[N]CP	318
P-H	CN(C)C[PH] + hydrogen atom, [H]	339
C-H	CN(C)[CH]P + hydrogen atom, [H]	363
C-H	[CH2]N(C)CP + hydrogen atom, [H]	382